Calculated bond strengths of Cc1ccc(CCc2ccco2)cc1 (gas phase, 298.15 K, ±0.03 eV)

{"bond": "C-C", "radicals_formed": "methyl radical, [CH3] + [c]1ccc(CCc2ccco2)cc1", "bond_dissociation_enthalpy_ev": 4.474}
{"bond": "C-C", "radicals_formed": "Cc1cc[c]cc1 + [CH2]Cc1ccco1", "bond_dissociation_enthalpy_ev": 4.532}
{"bond": "C-C", "radicals_formed": "[CH2]c1ccc(C)cc1 + [CH2]c1ccco1", "bond_dissociation_enthalpy_ev": 2.730}
{"bond": "C-C", "radicals_formed": "[CH2]Cc1ccc(C)cc1 + [c]1ccco1", "bond_dissociation_enthalpy_ev": 4.917}
{"bond": "C-H", "radicals_formed": "[CH2]c1ccc(CCc2ccco2)cc1 + hydrogen atom, [H]", "bond_dissociation_enthalpy_ev": 3.870}
{"bond": "C-H", "radicals_formed": "Cc1[c]cc(CCc2ccco2)cc1 + hydrogen atom, [H]", "bond_dissociation_enthalpy_ev": 4.869}
{"bond": "C-H", "radicals_formed": "Cc1c[c]c(CCc2ccco2)cc1 + hydrogen atom, [H]", "bond_dissociation_enthalpy_ev": 4.866}
{"bond": "C-H", "radicals_formed": "Cc1ccc([CH]Cc2ccco2)cc1 + hydrogen atom, [H]", "bond_dissociation_enthalpy_ev": 3.871}
{"bond": "C-H", "radicals_formed": "Cc1ccc(C[CH]c2ccco2)cc1 + hydrogen atom, [H]", "bond_dissociation_enthalpy_ev": 3.744}
{"bond": "C-H", "radicals_formed": "Cc1ccc(CCc2[c]cco2)cc1 + hydrogen atom, [H]", "bond_dissociation_enthalpy_ev": 5.207}
{"bond": "C-H", "radicals_formed": "Cc1ccc(CCc2c[c]co2)cc1 + hydrogen atom, [H]", "bond_dissociation_enthalpy_ev": 5.190}
{"bond": "C-H", "radicals_formed": "Cc1ccc(CCc2cc[c]o2)cc1 + hydrogen atom, [H]", "bond_dissociation_enthalpy_ev": 5.186}